## Conformers of O/N=C\C#Cc1ncc(C#C[C@@H]2CCCS2)nn1, computed (isolated molecules, atoms numbered as in the SMILES, hydrogens last, machine-learned potential, ±0.004 eV)

conformer: shape; energy above the lowest (eV)
- 1: H19-O1-N2-C3 -180°; 0.000
- 2: H19-O1-N2-C3 -180°; 0.004
- 3: H19-O1-N2-C3 -180°; 0.011
- 4: H19-O1-N2-C3 -180°; 0.021
- 5: H19-O1-N2-C3 180°; 0.027